## Calculated conformers (gas phase, atoms numbered as in the SMILES, hydrogens last, machine-learned potential, ±0.004 eV)

### C=C(c1n[nH]nc1F)N(C#N)OC(=O)OCO

conformer,shape,ΔE (eV)
1,C1-C2-C3-N4 -33°; C1-C2-N9-C10 134°; C2-N9-O12-C13 -102°; N9-O12-C13-O14 2°; O12-C13-O15-C16 -179°; hydrogen bond O17-H···O14 2.28 Å,0.000
2,C1-C2-C3-N4 -179°; C1-C2-N9-C10 121°; C2-N9-O12-C13 98°; N9-O12-C13-O14 -4°; O12-C13-O15-C16 178°; hydrogen bond O17-H···O14 2.27 Å,0.005
3,C1-C2-C3-N4 -10°; C1-C2-N9-C10 -108°; C2-N9-O12-C13 -97°; N9-O12-C13-O14 0°; O12-C13-O15-C16 180°; hydrogen bond O17-H···O14 2.26 Å,0.040
4,C1-C2-C3-N4 -35°; C1-C2-N9-C10 135°; C2-N9-O12-C13 -105°; N9-O12-C13-O14 180°; O12-C13-O15-C16 -179°; hydrogen bond O17-H···O14 2.25 Å,0.048
5,C1-C2-C3-N4 33°; C1-C2-N9-C10 -133°; C2-N9-O12-C13 106°; N9-O12-C13-O14 -177°; O12-C13-O15-C16 -180°; hydrogen bond O17-H···O14 2.26 Å,0.059

### C=C(c1nc(F)c(C)nc1Br)C(F)F

conformer,shape,ΔE (eV)
1,C1-C2-C3-N4 -134°; C1-C2-C12-F13 -3°,0.000
2,C1-C2-C3-N4 -45°; C1-C2-C12-F13 17°,0.059
3,C1-C2-C3-N4 -57°; C1-C2-C12-F13 5°,0.061
4,C1-C2-C3-N4 97°; C1-C2-C12-F13 -120°,0.097

### C=C(c1nc(N)cnc1F)C(C)(C)C

conformer,shape,ΔE (eV)
1,C1-C2-C3-N4 103°; N4-C5-N6-H17 -20°; C1-C2-C11-C12 -115°,0.000
2,C1-C2-C3-N4 118°; N4-C5-N6-H17 19°; C1-C2-C11-C12 133°,0.008

### C=C(c1nccc(CC)n1)S(C)(=O)=O

conformer,shape,ΔE (eV)
1,C1-C2-C3-N4 -18°; C6-C7-C8-C9 -113°; C1-C2-S11-C12 -114°,0.000
2,C1-C2-C3-N4 17°; C6-C7-C8-C9 -106°; C1-C2-S11-C12 115°,0.017
3,C1-C2-C3-N4 158°; C6-C7-C8-C9 103°; C1-C2-S11-C12 -115°,0.020
4,C1-C2-C3-N4 -159°; C6-C7-C8-C9 107°; C1-C2-S11-C12 115°,0.023

### C=C(c1ncns1)S(N)(=O)=O

conformer,shape,ΔE (eV)
1,C1-C2-C3-N4 149°; C1-C2-S8-N9 -120°; C2-S8-N9-H15 -55°; hydrogen bond N9-H···N4 2.26 Å,0.000
2,C1-C2-C3-N4 20°; C1-C2-S8-N9 -112°; C2-S8-N9-H15 -121°,0.029
3,C1-C2-C3-N4 22°; C1-C2-S8-N9 -112°; C2-S8-N9-H15 67°,0.032
4,C1-C2-C3-N4 157°; C1-C2-S8-N9 -118°; C2-S8-N9-H15 144°,0.072

### C=C(c1nn[nH]n1)[C@H](CB(O)O)[C@H]1Cc2cccnc2[C@H]1/C=N/O

conformer,shape,ΔE (eV)
1,C1-C2-C3-N4 6°; C1-C2-C8-C9 -120°; C2-C8-C9-B10 56°; C8-C9-B10-O11 162°; C9-B10-O11-H31 178°,0.000
2,C1-C2-C3-N4 -163°; C1-C2-C8-C9 68°; C2-C8-C9-B10 64°; C8-C9-B10-O11 -166°; C9-B10-O11-H31 3°; hydrogen bond O12-H···N4 1.98 Å,0.021
3,C1-C2-C3-N4 2°; C1-C2-C8-C9 -117°; C2-C8-C9-B10 156°; C8-C9-B10-O11 -47°; C9-B10-O11-H31 0°,0.075
4,C1-C2-C3-N4 -174°; C1-C2-C8-C9 -118°; C2-C8-C9-B10 156°; C8-C9-B10-O11 -47°; C9-B10-O11-H31 0°,0.085
5,C1-C2-C3-N4 6°; C1-C2-C8-C9 -117°; C2-C8-C9-B10 52°; C8-C9-B10-O11 -115°; C9-B10-O11-H31 178°,0.152